Conformers (calculated, gas phase, atoms numbered as in the SMILES, hydrogens last, machine-learned potential, ±0.1 kcal/mol)

CC(=O)c1cc(C(C)=O)cc(C(C)C)c1:

| conformer | shape | ΔE (kcal/mol) |
| --- | --- | --- |
| 1 | C1-C2-C4-C5 0°; C5-C6-C7-C8 180°; C10-C11-C12-C13 62° | 0.00 |
| 2 | C1-C2-C4-C5 0°; C5-C6-C7-C8 -180°; C10-C11-C12-C13 119° | 0.00 |
| 3 | C1-C2-C4-C5 179°; C5-C6-C7-C8 179°; C10-C11-C12-C13 62° | 1.54 |

CCO[C@@H]1N[C@@H](CCc2ccc(F)nn2)[C@H]2OCC[C@H]2N1:

| conformer | shape | ΔE (kcal/mol) |
| --- | --- | --- |
| 1 | C1-C2-O3-C4 -171°; C2-O3-C4-N5 -63°; N5-C6-C7-C8 -60°; C6-C7-C8-C9 -174°; C7-C8-C9-C10 -72°; O3 on C4 axial; C7 on C6 equatorial; O17 on C16 axial; C19 on C20 equatorial | 0.00 |
| 2 | C1-C2-O3-C4 87°; C2-O3-C4-N5 -159°; N5-C6-C7-C8 62°; C6-C7-C8-C9 -59°; C7-C8-C9-C10 115°; O3 on C4 axial; C7 on C6 equatorial; O17 on C16 axial; C19 on C20 equatorial | 0.56 |
| 3 | C1-C2-O3-C4 171°; C2-O3-C4-N5 -172°; N5-C6-C7-C8 46°; C6-C7-C8-C9 178°; C7-C8-C9-C10 -98°; O3 on C4 axial; C7 on C6 equatorial; O17 on C16 axial; C19 on C20 equatorial | 0.83 |
| 4 | C1-C2-O3-C4 87°; C2-O3-C4-N5 -162°; N5-C6-C7-C8 179°; C6-C7-C8-C9 179°; C7-C8-C9-C10 77°; O3 on C4 axial; C7 on C6 equatorial; O17 on C16 axial; C19 on C20 equatorial | 1.09 |
| 5 | C1-C2-O3-C4 175°; C2-O3-C4-N5 -163°; N5-C6-C7-C8 176°; C6-C7-C8-C9 59°; C7-C8-C9-C10 -120° | 2.48 |